Conformers, computed (gas phase, atoms numbered as in the SMILES, hydrogens last, from a machine-learned potential, ±0.1 kcal/mol):

**CN[C@H]1C[C@H]2C[C@@H](B(O)O)C[C@@H](Br)[C@H]2C1**

conformer	shape	energy above the lowest (kcal/mol)
1	C1-N2-C3-C4 77°; C6-C7-B8-O9 127°; C7-B8-O9-H27 0°; C7-B8-O10-H28 -180°; C4 on C5 equatorial; B8 on C7 equatorial; Br13 on C12 equatorial; C15 on C14 axial	0.00
2	C1-N2-C3-C4 78°; C6-C7-B8-O9 -163°; C7-B8-O9-H27 3°; C7-B8-O10-H28 -2°; C4 on C5 equatorial; B8 on C7 equatorial; Br13 on C12 equatorial; C15 on C14 axial	1.94
3	C1-N2-C3-C4 173°; C6-C7-B8-O9 9°; C7-B8-O9-H27 179°; C7-B8-O10-H28 -178°; C4 on C5 equatorial; B8 on C7 equatorial; Br13 on C12 equatorial; C15 on C14 axial	2.85
4	C1-N2-C3-C4 78°; C6-C7-B8-O9 7°; C7-B8-O9-H27 180°; C7-B8-O10-H28 -178°; C4 on C5 equatorial; B8 on C7 equatorial; Br13 on C12 equatorial; C15 on C14 axial	3.01
5	C1-N2-C3-C4 179°; C6-C7-B8-O9 11°; C7-B8-O9-H27 179°; C7-B8-O10-H28 -178°; C4 on C5 equatorial; B8 on C7 equatorial; Br13 on C12 equatorial; C15 on C14 axial	3.80

**CN[C@H]1C[C@H]2C[C@@H](C(F)F)C[C@H]2CCS1**

conformer	shape	energy above the lowest (kcal/mol)
1	C1-N2-C3-C4 173°; C6-C7-C8-F9 -62°	0.00
2	C1-N2-C3-C4 162°; C6-C7-C8-F9 56°	0.75
3	C1-N2-C3-C4 67°; C6-C7-C8-F9 56°	1.31
4	C1-N2-C3-C4 -60°; C6-C7-C8-F9 61°	1.59
5	C1-N2-C3-C4 -69°; C6-C7-C8-F9 56°	2.00